Computed positions (Å) and forces (kJ/mol/Å, ±0.9), a distorted molecule. Atoms in the order of the SMILES, hydrogens last

C=CCCSSCC(=O)O

Energy above the relaxed shape: 26.1 kJ/mol

| atom | x (Å) | y (Å) | z (Å) | Fx (kJ/mol/Å) | Fy (kJ/mol/Å) | Fz (kJ/mol/Å) |
| --- | --- | --- | --- | --- | --- | --- |
| C1 | 3.209 | 0.664 | 0.259 | -228.3 | -25.7 | 104.0 |
| C2 | 2.740 | -0.508 | -0.121 | 132.0 | -196.0 | -172.7 |
| C3 | 1.449 | -1.171 | 0.231 | 88.8 | -49.4 | 81.5 |
| C4 | 0.594 | -0.338 | 1.126 | 25.3 | -41.3 | 125.5 |
| S5 | -0.909 | -1.189 | 1.599 | -75.3 | -25.2 | 11.7 |
| S6 | -1.897 | -1.652 | -0.135 | 13.0 | 15.3 | 13.6 |
| C7 | -2.971 | -0.224 | -0.427 | 43.4 | 3.0 | 108.0 |
| C8 | -2.267 | 1.000 | -0.939 | 16.0 | 16.8 | 2.1 |
| O9 | -1.092 | 1.147 | -1.131 | 18.5 | -22.4 | -4.7 |
| O10 | -3.146 | 1.991 | -1.136 | -69.1 | -19.1 | 1.8 |
| H11 | 2.600 | 1.281 | 0.897 | 3.2 | 25.9 | 16.4 |
| H12 | 4.117 | 1.027 | -0.031 | 211.7 | 75.8 | -74.6 |
| H13 | 3.397 | -1.142 | -0.820 | -92.4 | 93.9 | 102.9 |
| H14 | 1.654 | -2.146 | 0.730 | -0.6 | 53.8 | -28.8 |
| H15 | 0.919 | -1.421 | -0.666 | -37.4 | -3.3 | -56.2 |
| H16 | 0.339 | 0.577 | 0.659 | -16.9 | 97.4 | -29.7 |
| H17 | 1.073 | -0.147 | 2.133 | -36.8 | -12.7 | -103.9 |
| H18 | -3.487 | 0.045 | 0.508 | 20.9 | -7.5 | -27.5 |
| H19 | -3.731 | -0.537 | -1.109 | -44.9 | -16.9 | -59.0 |
| H20 | -2.664 | 2.725 | -1.513 | 29.0 | 37.8 | -10.4 |